Isomers (calculated, isolated molecules, 298.15 K)

C8H9F2N3OS2 (±1.1 kJ/mol):

| isomer | ΔH relative to the lowest isomer listed (kJ/mol) |
| --- | --- |
| Cc1c(S)nnc(/C=N/O)c1SCC(F)F | 1 |
| Cc1c(S)nnc(/C=N\O)c1SCC(F)F | 0 |

C11H13P (±2 kJ/mol):

| isomer | ΔH relative to the lowest isomer listed (kJ/mol) |
| --- | --- |
| C#CCc1cccc(P(C)C)c1 | 6 |
| C#CCC[P@@H]c1ccc(C)cc1 | 22 |
| CC#C[P@@H]CCc1ccccc1 | 0 |

C6H10N2Si (±1.7 kJ/mol):

| isomer | ΔH relative to the lowest isomer listed (kJ/mol) |
| --- | --- |
| C=C[C@@H]([SiH3])N/C=C\C#N | 0 |
| C=C[C@@H](C#N)N/C=C/[SiH3] | 13 |
| CC#CC[C@@](N)([SiH3])C#N | 50 |